# Calculated geometry (isolated molecules, Å, at the energy minimum)

28
C11H5ClN8OS2
C -2.221 -1.015 0.208
C 3.266 -0.723 -2.924
H 0.973 -3.046 0.833
N 1.252 -0.157 -1.815
H -0.460 -1.547 -0.889
N -1.802 1.542 3.233
N 0.388 1.569 3.933
N -0.869 1.978 4.040
N 4.109 -1.499 -3.078
C -3.063 -1.055 -0.986
C 0.306 0.730 -1.640
H -0.462 2.694 -2.189
S -2.905 0.266 1.312
C -1.502 0.650 2.272
H -2.278 -1.982 0.708
C 0.700 0.695 2.987
N 1.283 2.250 -3.174
C 0.168 -0.827 1.028
C -0.215 0.160 2.086
S 0.198 -2.493 1.775
H 1.178 -0.608 0.689
O -0.707 0.505 -0.803
C 2.197 0.223 -2.699
Cl 2.354 0.247 2.912
C 0.319 1.961 -2.330
N -3.710 -1.089 -1.943
N 2.266 1.353 -3.374
C -0.764 -0.782 -0.174

Structure: N#Cc1nncc(O[C@@H]2[C@H](C#N)Sc3nnnc(Cl)c3[C@H]2S)n1

28
C11H5ClN8OS2
C 0.193 0.536 -0.421
H -1.902 0.252 -0.691
H 0.698 -3.451 -0.034
S -1.703 0.420 1.641
C -0.212 0.763 2.484
C 1.256 1.212 0.434
H 0.451 3.466 0.371
N -1.930 3.356 -0.546
Cl 3.654 1.429 2.352
N -0.378 0.640 3.812
N -0.270 -3.994 -1.760
S 1.602 2.932 -0.050
N 1.855 1.046 4.156
N -0.740 -1.299 -2.156
C 0.160 -3.098 -0.902
C -1.140 -2.286 -2.984
C 1.016 1.060 1.905
C -1.876 -1.871 -4.156
C -0.076 -1.722 -1.111
C -1.613 2.262 -0.341
H 0.356 0.775 -1.471
N -2.466 -1.514 -5.083
C -1.262 0.871 -0.061
C 2.034 1.163 2.850
H 2.196 0.711 0.197
N 0.639 0.795 4.620
N -0.944 -3.584 -2.850
O 0.405 -0.871 -0.205

Structure: N#Cc1nncc(O[C@H]2[C@H](C#N)Sc3nnnc(Cl)c3[C@@H]2S)n1